**Binding of pairs of molecules (computed, gas phase, best geometry found, against the relaxed molecules far apart, ±0.004 eV)**

pair: binding energy (eV)
N=C/C=C/Cl with methane (C): 0.057
FN1C=CCC1 with methane (C): 0.063
acetylene (C#C) with benzonitrile (N#Cc1ccccc1): 0.143
C=CCCC=C with hydrogen bromide (Br): 0.152
pyridine (c1ccncc1) with fluorobenzene (Fc1ccccc1): 0.152
OCCC1CC1 with fluoroform (FC(F)F): 0.163
water (O) with hydrogen bromide (Br): 0.199
methanethiol (CS) with urea (NC(N)=O): 0.269